**Acidities (computed, gas phase, 298.15 K, machine-learned potential, ±2 kJ/mol)**

COC(=O)COC(=O)CC(=O)OC:

ion formed: atom | deprotonation enthalpy (kJ/mol)
- COC(=O)[CH-]C(=O)OCC(=O)OC: C | 1435
- COC(=O)[CH-]OC(=O)CC(=O)OC: C | 1503

COC(=O)COC(=O)CC(=O)OO:

- COC(=O)COC(=O)[CH-]C(=O)OO: C | 1395
- COC(=O)COC(=O)CC(=O)O[O-]: O | 1450
- COC(=O)[CH-]OC(=O)CC(=O)OO: C | 1453

COC(=O)COC(=O)CC(C)(C)C:

- COC(=O)COC(=O)[CH-]C(C)(C)C: C | 1524
- COC(=O)[CH-]OC(=O)CC(C)(C)C: C | 1532